# Calculated conformers of C/C(=C(\S)c1cnon1)[C@@H]1CC[C@@H](S(C)(=O)=O)N1 (isolated molecules, atoms numbered as in the SMILES, hydrogens last, ±0.4 kJ/mol)

| conformer | shape | relative energy (kJ/mol) |
| --- | --- | --- |
| 1 | C2-C3-S4-H22 141°; C2-C3-C5-C6 126°; C1-C2-C10-C11 31°; C12-C13-S14-C15 175° | 0.00 |
| 2 | C2-C3-S4-H22 -144°; C2-C3-C5-C6 -131°; C1-C2-C10-C11 75°; C12-C13-S14-C15 -80° | 5.02 |
| 3 | C2-C3-S4-H22 176°; C2-C3-C5-C6 32°; C1-C2-C10-C11 68°; C12-C13-S14-C15 -81° | 6.31 |
| 4 | C2-C3-S4-H22 -33°; C2-C3-C5-C6 138°; C1-C2-C10-C11 48°; C12-C13-S14-C15 62° | 8.39 |
| 5 | C2-C3-S4-H22 -35°; C2-C3-C5-C6 138°; C1-C2-C10-C11 42°; C12-C13-S14-C15 -77° | 9.33 |